Reaction enthalpies from bond strengths (calculated, gas phase, 298.15 K, bond dissociation enthalpies in kJ/mol, ±2 kJ/mol)

CC(=O)Oc1ccnc(F)n1 + chloromethane (CCl) → methane (C) + O=C(CCl)Oc1ccnc(F)n1
Broken: H-C in CC(=O)Oc1ccnc(F)n1 412.1, C-Cl in chloromethane (CCl) 349.7
Formed: H-C in methane (C) 438.0, C-Cl in O=C(CCl)Oc1ccnc(F)n1 315.2
ΔH = 761.8 - 753.2 = 8.6 kJ/mol

CC(=O)Nc1cccc(CO)c1 + chlorine (ClCl) → OCCl + CC(=O)Nc1cccc(Cl)c1
Broken: C-C in CC(=O)Nc1cccc(CO)c1 415.7, Cl-Cl in chlorine (ClCl) 242.0
Formed: C-Cl in OCCl 348.1, C-Cl in CC(=O)Nc1cccc(Cl)c1 404.7
ΔH = 657.7 - 752.8 = -95.1 kJ/mol